Conformers (computed, isolated molecules, atoms numbered as in the SMILES, hydrogens last, from a machine-learned potential, ±0.1 kcal/mol)

NC/C=C/CCN:

conformer: shape | relative energy (kcal/mol)
1: H8-N1-C2-C3 175°; N1-C2-C3-C4 125°; C3-C4-C5-C6 114°; C4-C5-C6-N7 -64°; C5-C6-N7-H18 53° | 0.00
2: H8-N1-C2-C3 54°; N1-C2-C3-C4 -119°; C3-C4-C5-C6 -114°; C4-C5-C6-N7 66°; C5-C6-N7-H18 -177° | 0.07
3: H8-N1-C2-C3 53°; N1-C2-C3-C4 -115°; C3-C4-C5-C6 114°; C4-C5-C6-N7 -64°; C5-C6-N7-H18 -64° | 0.14
4: H8-N1-C2-C3 63°; N1-C2-C3-C4 120°; C3-C4-C5-C6 113°; C4-C5-C6-N7 -64°; C5-C6-N7-H18 -63° | 0.21
5: H8-N1-C2-C3 177°; N1-C2-C3-C4 123°; C3-C4-C5-C6 -115°; C4-C5-C6-N7 -176°; C5-C6-N7-H18 -64° | 0.67

NC/C=C\CCN:

1: H8-N1-C2-C3 178°; N1-C2-C3-C4 125°; C3-C4-C5-C6 101°; C4-C5-C6-N7 -65°; C5-C6-N7-H18 -178° | 0.00
2: H8-N1-C2-C3 -65°; N1-C2-C3-C4 123°; C3-C4-C5-C6 103°; C4-C5-C6-N7 -65°; C5-C6-N7-H18 -62° | 0.33
3: H8-N1-C2-C3 177°; N1-C2-C3-C4 107°; C3-C4-C5-C6 -96°; C4-C5-C6-N7 73°; C5-C6-N7-H18 -172° | 0.36
4: H8-N1-C2-C3 -177°; N1-C2-C3-C4 -126°; C3-C4-C5-C6 113°; C4-C5-C6-N7 -64°; C5-C6-N7-H18 55° | 0.52
5: H8-N1-C2-C3 -64°; N1-C2-C3-C4 118°; C3-C4-C5-C6 108°; C4-C5-C6-N7 177°; C5-C6-N7-H18 -58° | 1.16

C(=N/c1ncc2csnc2n1)/c1ccccc1:

1: C1-N2-C3-N4 -112°; N2-C1-C12-C13 30° | 0.00
2: C1-N2-C3-N4 -113°; N2-C1-C12-C13 -149° | 0.02
3: C1-N2-C3-N4 79°; N2-C1-C12-C13 -158° | 0.12

C(=N\c1ncc2csnc2n1)/c1ccccc1:

1: C1-N2-C3-N4 144°; N2-C1-C12-C13 1° | 0.00
2: C1-N2-C3-N4 25°; N2-C1-C12-C13 179° | 0.89

C#CCCCOOC:

1: C2-C3-C4-C5 -63°; C3-C4-C5-O6 -55°; C4-C5-O6-O7 -65°; C5-O6-O7-C8 -166° | 0.00
2: C2-C3-C4-C5 -65°; C3-C4-C5-O6 -59°; C4-C5-O6-O7 -66°; C5-O6-O7-C8 -125° | 0.03
3: C2-C3-C4-C5 60°; C3-C4-C5-O6 63°; C4-C5-O6-O7 -173°; C5-O6-O7-C8 107° | 0.16
4: C2-C3-C4-C5 -177°; C3-C4-C5-O6 62°; C4-C5-O6-O7 72°; C5-O6-O7-C8 -133° | 0.66
5: C2-C3-C4-C5 -63°; C3-C4-C5-O6 -65°; C4-C5-O6-O7 176°; C5-O6-O7-C8 122° | 0.83

c1cc2c(c(CCCC3CCCC3)n1)CCCC2:

1: C4-C5-C6-C7 109°; C5-C6-C7-C8 -66°; C6-C7-C8-C9 175°; C7-C8-C9-C10 -64° | 0.00
2: C4-C5-C6-C7 86°; C5-C6-C7-C8 177°; C6-C7-C8-C9 62°; C7-C8-C9-C10 176° | 0.17
3: C4-C5-C6-C7 109°; C5-C6-C7-C8 -67°; C6-C7-C8-C9 179°; C7-C8-C9-C10 -63° | 0.29
4: C4-C5-C6-C7 86°; C5-C6-C7-C8 -179°; C6-C7-C8-C9 -178°; C7-C8-C9-C10 -174° | 0.39
5: C4-C5-C6-C7 86°; C5-C6-C7-C8 66°; C6-C7-C8-C9 178°; C7-C8-C9-C10 -177° | 0.39